Calculated vibrations (isolated molecules, harmonic)

**N#CC/C=C\CS, C5H7NS**

Harmonic vibrations (cm^-1): 16, 55, 150, 228, 243, 286, 354, 424, 538, 563, 688, 767, 813, 927, 945, 979, 1001, 1019, 1096, 1204, 1243, 1270, 1294, 1323, 1434, 1470, 1494, 1713, 2297, 2703, 3063, 3075, 3121, 3135, 3167, 3186
Zero-point energy: 67.6 kcal/mol
Entropy at 298.15 K (vibrations below 60 cm^-1 counted as 60): 378.4 J/(mol K)
Rotational constants (GHz): 3.884, 1.011, 0.871

**COCCC#CC(F)F, C6H8F2O**

Harmonic vibrations (cm^-1): 2, 55, 67, 104, 127, 178, 231, 288, 326, 346, 469, 529, 544, 632, 799, 856, 1005, 1072, 1091, 1092, 1101, 1174, 1187, 1198, 1236, 1239, 1314, 1320, 1380, 1414, 1431, 1484, 1485, 1501, 1514, 1534, 2326, 2993, 3001, 3032, 3057, 3065, 3109, 3112, 3148
Zero-point energy: 83.2 kcal/mol
Entropy at 298.15 K (vibrations below 60 cm^-1 counted as 60): 426.3 J/(mol K)
Rotational constants (GHz): 4.561, 0.461, 0.457

**OB(O)C(Cl)Cl, CH3BCl2O2**

Harmonic vibrations (cm^-1): 38, 147, 201, 255, 359, 483, 539, 581, 645, 716, 762, 860, 1028, 1044, 1179, 1231, 1390, 1480, 3153, 3841, 3855
Zero-point energy: 34.0 kcal/mol
Entropy at 298.15 K (vibrations below 60 cm^-1 counted as 60): 351.6 J/(mol K)
Rotational constants (GHz): 2.518, 1.897, 1.291

**C1CC[C@H]2OCS[C@H]2CC1, C8H14OS**

Harmonic vibrations (cm^-1): 66, 132, 219, 238, 248, 282, 314, 368, 409, 475, 500, 554, 619, 732, 751, 781, 837, 860, 874, 911, 963, 977, 990, 1016, 1042, 1074, 1093, 1130, 1135, 1148, 1196, 1206, 1231, 1235, 1256, 1296, 1308, 1324, 1348, 1358, 1372, 1385, 1397, 1399, 1404, 1413, 1488, 1489, 1494, 1502, 1510, 1515, 2975, 3014, 3018, 3022, 3027, 3038, 3048, 3061, 3066, 3071, 3078, 3086, 3096, 3139
Zero-point energy: 133.8 kcal/mol
Entropy at 298.15 K (vibrations below 60 cm^-1 counted as 60): 391.6 J/(mol K)
Rotational constants (GHz): 2.110, 0.888, 0.685